Computed isomers of C10H11F3N2O3S (isolated molecules, 298.15 K, from a machine-learned potential, ±3 kJ/mol)

isomer,relative enthalpy (kJ/mol)
O=C(O[C@@H]1CCCC[C@@H]1OC(F)(F)F)c1cnsn1,0.0
CS[C@@H]1CC[C@@]1(Oc1nc(C(F)(F)F)co1)C(N)=O,119.0
O=S(=O)(Nc1ccccc1NO)[C@@H]1C[C@H]1C(F)(F)F,267.5